## Electron affinities of radicals, calculated (gas phase, 298.15 K, ±2 kJ/mol)

radical: anion; electron affinity (kJ/mol)
COC(C[S])OC: COC(C[S-])OC; 211.4
N#C[CH]C(=O)C=CCC=O: N#C[CH-]C(=O)C=CCC=O; 307.4
N#CCC(=O)C=C[CH]C=O: N#CCC(=O)C=C[CH-]C=O; 302.9
O=C[CH]NC(=O)OCC(F)(F)F: O=C[CH-]NC(=O)OCC(F)(F)F; 200.9
O=CC[N]C(=O)OCC(F)(F)F: O=CC[N-]C(=O)OCC(F)(F)F; 343.7
[O]CCc1ccccc1C(=O)C1CCC2CNCNC2CC1: O=C(c1ccccc1CC[O-])C1CCC2CNCNC2CC1; 225.7
O=C([C]1CCC2CNCNC2CC1)c1ccccc1CCO: O=C(c1ccccc1CCO)[C-]1CCC2CNCNC2CC1; 207.0
O=C(c1ccccc1CCO)C1CCC2C[N]CNC2CC1: O=C(c1ccccc1CCO)C1CCC2C[N-]CNC2CC1; 121.8
O=C(c1ccccc1CCO)C1CCC2CNC[N]C2CC1: O=C(c1ccccc1CCO)C1CCC2CNC[N-]C2CC1; 138.8